## Calculated enthalpies of isomers (isolated molecules, 298.15 K)

### C14H22O2 (±3 kJ/mol)

isomer: enthalpy above the lowest of these (kJ/mol)
COC(CC(C)(C)C)(OC)c1ccccc1: 82
CC(C)(C)C[C@H](O)[C@H](O)Cc1ccccc1: 6
Cc1ccc(C[C@H](O)[C@@H](O)C(C)(C)C)cc1: 0

### C17H16N4O3 (±1.4 kJ/mol)

C=Cc1cccc(C#N)c1C(/C=C\CCO)=C(/OC)c1nnno1: 14
C=Cc1cccc(C#N)c1C(/C=C\CCO)=C(\OC)c1nnno1: 16
C=Cc1cccc(C#N)c1C(/C=C/CCO)=C(/OC)c1nnno1: 0
C=Cc1cccc(C#N)c1C(/C=C/CCO)=C(\OC)c1nnno1: 3

### C12H20O (±2 kJ/mol)

C=CC/C=C/OCC(=C)C(C)(C)C: 95
C=C[C@H](OC/C=C/C1CC1)C(C)C: 126
C=CC[C@H](C=C)C[C@@H](C=C)COC: 127
COC/C=C/C=C/C=C/C(C)(C)C: 64
C=C(CO/C=C/C1CCC1)C(C)C: 110
CC(C)(C)/C=C/C(=O)CC1CCC1: 0
C=CC/C=C/CO[C@H](C=C)C(C)C: 106
C=CC[C@H](C=C)C[C@@H](C=C)CCO: 94